# Electron affinities of radicals (computed, isolated molecules, 298.15 K, machine-learned potential, ±0.5 kcal/mol)

radical	anion	electron affinity (kcal/mol)
CC1[N]CNCC1C#N	CC1[N-]CNCC1C#N	39.8
CC1NC[N]CC1C#N	CC1NC[N-]CC1C#N	38.6
CC1NCNC[C]1C#N	CC1NCNC[C-]1C#N	37.8
NCC([O])CO	NCC([O-])CO	61.0
NCC(O)C[O]	NCC(O)C[O-]	56.9